Proton affinities (computed, gas phase, 298.15 K, ±2 kJ/mol)

CCc1ccc(CN)o1

| ion formed | atom | proton affinity (kJ/mol) |
| --- | --- | --- |
| CCc1ccc(C[NH3+])o1 | N | 924 |

CCc1ccc(S)o1

| ion formed | atom | proton affinity (kJ/mol) |
| --- | --- | --- |
| CCc1ccc([SH2+])o1 | S | 782 |

CN(C)c1ccc(F)o1

| ion formed | atom | proton affinity (kJ/mol) |
| --- | --- | --- |
| C[NH+](C)c1ccc(F)o1 | N | 896 |